## Geometry, computed (gas phase, Å, at the energy minimum)

24
C7H13NO3
C 0.31 -0.87 0.78
C 1.21 0.05 -0.03
H -1.57 -0.76 1.81
C -1.66 0.51 0.07
N 0.53 0.67 -1.18
C -0.37 2.69 -0.16
H 1.09 -3.38 0.84
H -1.23 1.60 -1.73
C 0.80 -2.99 -0.14
H 1.18 2.50 -1.14
C -0.72 1.34 -0.80
H 2.08 -0.48 -0.41
H 0.33 -0.04 -1.86
O 0.80 3.19 -0.58
H 1.71 -2.65 -0.66
O -1.09 3.27 0.61
O -0.15 -1.95 -0.01
H -2.47 1.15 0.42
C -0.91 -0.10 1.25
H 0.34 -3.78 -0.72
H -2.08 -0.28 -0.54
H 0.87 -1.25 1.64
H 1.58 0.85 0.62
H -0.59 0.70 1.93

Structure: CO[C@@H]1CC[C@@H](C(=O)O)NC1